Computed reaction thermochemistry (isolated molecules, 298.15 K, from a machine-learned potential, ±0.6 kcal/mol)

reaction: ΔH (kcal/mol); ΔG (kcal/mol); log10 K
NC1CCC1C(F)(F)F + [H][H] → CCC(N)CC(F)(F)F: -31.9; -24.4; 17.9
NC1CCC1OC(F)(F)F + [H][H] → CCC(N)COC(F)(F)F: -31.0; -23.8; 17.4
NC1CCC1S + ClCl → NC1CCC1(S)Cl + Cl: -30.4; -29.7; 21.7